**Conformers (computed, gas phase, atoms numbered as in the SMILES, hydrogens last, ±0.4 kJ/mol)**

O=CC/C=C/C(=O)CC1CC1

conformer: shape, relative energy (kJ/mol)
1: O1-C2-C3-C4 -5°; C2-C3-C4-C5 -129°; C4-C5-C6-O7 179°; C5-C6-C8-C9 -175°; C6-C8-C9-C10 88°, 0.00
2: O1-C2-C3-C4 -111°; C2-C3-C4-C5 -110°; C4-C5-C6-O7 178°; C5-C6-C8-C9 -175°; C6-C8-C9-C10 156°, 2.97
3: O1-C2-C3-C4 129°; C2-C3-C4-C5 -119°; C4-C5-C6-O7 3°; C5-C6-C8-C9 175°; C6-C8-C9-C10 -87°, 3.18
4: O1-C2-C3-C4 130°; C2-C3-C4-C5 -120°; C4-C5-C6-O7 1°; C5-C6-C8-C9 -176°; C6-C8-C9-C10 89°, 3.25
5: O1-C2-C3-C4 -121°; C2-C3-C4-C5 -109°; C4-C5-C6-O7 0°; C5-C6-C8-C9 176°; C6-C8-C9-C10 -159°, 4.03

O=CC/C=C/C(=O)CCl

1: O1-C2-C3-C4 2°; C2-C3-C4-C5 127°; C4-C5-C6-O7 175°; C5-C6-C8-Cl9 -70°, 0.00
2: O1-C2-C3-C4 3°; C2-C3-C4-C5 127°; C4-C5-C6-O7 -4°; C5-C6-C8-Cl9 -49°, 2.23
3: O1-C2-C3-C4 -119°; C2-C3-C4-C5 -110°; C4-C5-C6-O7 -2°; C5-C6-C8-Cl9 -51°, 3.23
4: O1-C2-C3-C4 7°; C2-C3-C4-C5 135°; C4-C5-C6-O7 -175°; C5-C6-C8-Cl9 70°, 3.24
5: O1-C2-C3-C4 -4°; C2-C3-C4-C5 -129°; C4-C5-C6-O7 179°; C5-C6-C8-Cl9 -179°, 4.33

O=CC/C=C\C(=O)CCl

1: O1-C2-C3-C4 0°; C2-C3-C4-C5 177°; C4-C5-C6-O7 3°; C5-C6-C8-Cl9 52°, 0.00
2: O1-C2-C3-C4 -1°; C2-C3-C4-C5 -176°; C4-C5-C6-O7 -2°; C5-C6-C8-Cl9 52°, 0.16
3: O1-C2-C3-C4 119°; C2-C3-C4-C5 87°; C4-C5-C6-O7 -18°; C5-C6-C8-Cl9 -51°, 2.88
4: O1-C2-C3-C4 10°; C2-C3-C4-C5 71°; C4-C5-C6-O7 -1°; C5-C6-C8-Cl9 -57°, 3.17

O=CC/C=C/C(=O)CS

1: O1-C2-C3-C4 -4°; C2-C3-C4-C5 -129°; C4-C5-C6-O7 177°; C5-C6-C8-S9 82°; C6-C8-S9-H17 59°, 0.00
2: O1-C2-C3-C4 0°; C2-C3-C4-C5 -122°; C4-C5-C6-O7 171°; C5-C6-C8-S9 -76°; C6-C8-S9-H17 67°, 1.05
3: O1-C2-C3-C4 4°; C2-C3-C4-C5 130°; C4-C5-C6-O7 -178°; C5-C6-C8-S9 -176°; C6-C8-S9-H17 -7°, 1.40
4: O1-C2-C3-C4 -115°; C2-C3-C4-C5 -110°; C4-C5-C6-O7 -179°; C5-C6-C8-S9 -80°; C6-C8-S9-H17 -60°, 3.75

O=CC/C=C/C(=O)Cc1ccccc1

1: O1-C2-C3-C4 4°; C2-C3-C4-C5 132°; C4-C5-C6-O7 -177°; C5-C6-C8-C9 -77°; C6-C8-C9-C10 127°, 0.00
2: O1-C2-C3-C4 -7°; C2-C3-C4-C5 -136°; C4-C5-C6-O7 169°; C5-C6-C8-C9 -82°; C6-C8-C9-C10 -76°, 1.22
3: O1-C2-C3-C4 -7°; C2-C3-C4-C5 -134°; C4-C5-C6-O7 170°; C5-C6-C8-C9 -81°; C6-C8-C9-C10 -74°, 1.23
4: O1-C2-C3-C4 -114°; C2-C3-C4-C5 -111°; C4-C5-C6-O7 180°; C5-C6-C8-C9 -76°; C6-C8-C9-C10 -55°, 2.82
5: O1-C2-C3-C4 -107°; C2-C3-C4-C5 -111°; C4-C5-C6-O7 177°; C5-C6-C8-C9 75°; C6-C8-C9-C10 54°, 3.62

C#C/C(O)=C/C(=O)CC(F)(F)F

1: C2-C3-O4-H14 180°; C3-C5-C6-O7 -1°; C5-C6-C8-C9 -71°; C6-C8-C9-F10 67°; hydrogen bond O4-H···O7 1.67 Å, 0.00
2: C2-C3-O4-H14 -180°; C3-C5-C6-O7 0°; C5-C6-C8-C9 179°; C6-C8-C9-F10 61°; hydrogen bond O4-H···O7 1.68 Å, 3.23